## Isomers of C4H3FS2, computed (gas phase, 298.15 K, ±1.4 kJ/mol)

| isomer | ΔH relative to the lowest isomer listed (kJ/mol) |
| --- | --- |
| Fc1ccc(S)s1 | 14.8 |
| Fc1cscc1S | 0.0 |